Computed reaction thermochemistry (gas phase, 298.15 K, from a machine-learned potential, ±3 kJ/mol):

reaction	ΔH (kJ/mol)	ΔG (kJ/mol)
CCOC(=O)NCC#N + C ⇌ CC#N + CCOC(=O)NC	-4.5	-12.5
CCOC(=O)NCC#N + ClCl ⇌ CCOC(=O)NC(Cl)C#N + Cl	-101.1	-98.9
CCOC(=O)NCC#N + O ⇌ CCO + N#CCNC(=O)O	19.6	13.1
CCOC(=O)NCC#N + ClCl ⇌ CC(Cl)OC(=O)NCC#N + Cl	-122.4	-119.6
CCC1CC(N)C(=O)O1 + C ⇌ CC + CC1CC(N)C(=O)O1	11.8	8.5
CCC1CC(N)C(=O)O1 + ClCl ⇌ CCC1(Cl)CC(N)C(=O)O1 + Cl	-136.0	-132.0
CCC1CC(N)C(=O)O1 + ClCl ⇌ NC1CC(CCCl)OC1=O + Cl	-119.2	-116.2